Enthalpies of homolysis (calculated, isolated molecules, 298.15 K, from a machine-learned potential, ±2 kJ/mol):

C#Cc1ccc(C(N)=O)cn1:

bond	radicals formed	enthalpy of homolysis (kJ/mol)
C-N	C#Cc1ccc([C]=O)cn1 + amino radical, [NH2]	414.1
C-C	C#Cc1cc[c]cn1 + N[C]=O	422.5
C-H	C#Cc1ccc(C(N)=O)[c]n1 + hydrogen atom, [H]	438.0
N-H	C#Cc1ccc(C([NH])=O)cn1 + hydrogen atom, [H]	464.8
C-H	C#Cc1c[c]c(C(N)=O)cn1 + hydrogen atom, [H]	465.5
C-H	C#Cc1[c]cc(C(N)=O)cn1 + hydrogen atom, [H]	477.6
C-C	[C]#C + NC(=O)c1cc[c]nc1	558.0
C-H	[C]#Cc1ccc(C(N)=O)cn1 + hydrogen atom, [H]	559.4

CC(=O)C(C)CCl:

bond	radicals formed	enthalpy of homolysis (kJ/mol)
C-C	C[CH]C(C)=O + [CH2]Cl	329.9
C-C	acetyl radical, C[C]=O + C[CH]CCl	335.7
C-C	CC(=O)[CH]CCl + methyl radical, [CH3]	344.5
C-C	methyl radical, [CH3] + CC([C]=O)CCl	355.3
C-Cl	[CH2]C(C)C(C)=O + chlorine atom, [Cl]	358.2
C-H	C[C](CCl)C(C)=O + hydrogen atom, [H]	373.8
C-H	[CH2]C(=O)C(C)CCl + hydrogen atom, [H]	402.1
C-H	CC(=O)C(C)[CH]Cl + hydrogen atom, [H]	409.7
C-H	[CH2]C(CCl)C(C)=O + hydrogen atom, [H]	425.0

O=C(C[N+](=O)[O-])NCO:

bond	radicals formed	enthalpy of homolysis (kJ/mol)
C-N	[CH2]C(=O)NCO + O=[N+][O-]	227.8
C-C	O=[C]NCO + [CH2][N+](=O)[O-]	361.4
C-O	[CH2]NC(=O)C[N+](=O)[O-] + hydroxyl radical, [OH]	387.0
C-H	O=C(C[N+](=O)[O-])N[CH]O + hydrogen atom, [H]	389.8
C-H	O=C([CH][N+](=O)[O-])NCO + hydrogen atom, [H]	402.8
C-N	O=[C]C[N+](=O)[O-] + [NH]CO	421.1
C-N	[NH]C(=O)C[N+](=O)[O-] + [CH2]O	421.2
O-H	[O]CNC(=O)C[N+](=O)[O-] + hydrogen atom, [H]	451.3
N-H	O=C(C[N+](=O)[O-])[N]CO + hydrogen atom, [H]	465.9